# Conformers (calculated, gas phase, atoms numbered as in the SMILES, hydrogens last, from a machine-learned potential, ±0.4 kJ/mol)

## CC(C)CNC(=O)NCN(C)C

conformer	shape	relative energy (kJ/mol)
1	C1-C2-C4-N5 176°; C2-C4-N5-C6 -77°; C4-N5-C6-O7 -10°; N5-C6-N8-C9 22°; C6-N8-C9-N10 -74°; hydrogen bond N5-H···N10 2.12 Å	0.00
2	C1-C2-C4-N5 63°; C2-C4-N5-C6 96°; C4-N5-C6-O7 10°; N5-C6-N8-C9 -23°; C6-N8-C9-N10 73°; hydrogen bond N5-H···N10 2.09 Å	1.62
3	C1-C2-C4-N5 -174°; C2-C4-N5-C6 85°; C4-N5-C6-O7 -5°; N5-C6-N8-C9 26°; C6-N8-C9-N10 -75°; hydrogen bond N5-H···N10 2.11 Å	2.18
4	C1-C2-C4-N5 175°; C2-C4-N5-C6 -76°; C4-N5-C6-O7 -11°; N5-C6-N8-C9 170°; C6-N8-C9-N10 -92°	10.36
5	C1-C2-C4-N5 173°; C2-C4-N5-C6 -86°; C4-N5-C6-O7 7°; N5-C6-N8-C9 -168°; C6-N8-C9-N10 -168°	17.02

## CC(C)CNC(=O)NCS

conformer	shape	relative energy (kJ/mol)
1	C1-C2-C4-N5 63°; C2-C4-N5-C6 102°; C4-N5-C6-O7 0°; N5-C6-N8-C9 167°; C6-N8-C9-S10 -71°	0.00
2	C1-C2-C4-N5 -62°; C2-C4-N5-C6 -80°; C4-N5-C6-O7 175°; N5-C6-N8-C9 169°; C6-N8-C9-S10 -73°	3.74
3	C1-C2-C4-N5 -177°; C2-C4-N5-C6 69°; C4-N5-C6-O7 -162°; N5-C6-N8-C9 167°; C6-N8-C9-S10 -72°	3.92
4	C1-C2-C4-N5 62°; C2-C4-N5-C6 176°; C4-N5-C6-O7 -165°; N5-C6-N8-C9 167°; C6-N8-C9-S10 -73°	5.95
5	C1-C2-C4-N5 61°; C2-C4-N5-C6 172°; C4-N5-C6-O7 -167°; N5-C6-N8-C9 167°; C6-N8-C9-S10 -72°	8.97

## CC(C)CNC(=O)NCS(C)(=O)=O

conformer	shape	relative energy (kJ/mol)
1	C1-C2-C4-N5 -61°; C2-C4-N5-C6 98°; C4-N5-C6-O7 9°; N5-C6-N8-C9 -168°; C6-N8-C9-S10 91°	0.00
2	C1-C2-C4-N5 61°; C2-C4-N5-C6 -105°; C4-N5-C6-O7 -3°; N5-C6-N8-C9 -170°; C6-N8-C9-S10 88°	0.51
3	C1-C2-C4-N5 -60°; C2-C4-N5-C6 -70°; C4-N5-C6-O7 166°; N5-C6-N8-C9 -167°; C6-N8-C9-S10 92°	4.03
4	C1-C2-C4-N5 -174°; C2-C4-N5-C6 177°; C4-N5-C6-O7 -168°; N5-C6-N8-C9 167°; C6-N8-C9-S10 -92°	5.61
5	C1-C2-C4-N5 -61°; C2-C4-N5-C6 -150°; C4-N5-C6-O7 5°; N5-C6-N8-C9 -31°; C6-N8-C9-S10 97°; hydrogen bond N5-H···O13 1.98 Å	7.29

## CCCNC(=O)NCC(=O)OC

conformer	shape	relative energy (kJ/mol)
1	C1-C2-C3-N4 -63°; C2-C3-N4-C5 -75°; C3-N4-C5-O6 -11°; N4-C5-N7-C8 169°; C5-N7-C8-C9 -156°	0.00
2	C1-C2-C3-N4 61°; C2-C3-N4-C5 -96°; C3-N4-C5-O6 -12°; N4-C5-N7-C8 168°; C5-N7-C8-C9 -158°	0.50
3	C1-C2-C3-N4 64°; C2-C3-N4-C5 82°; C3-N4-C5-O6 -2°; N4-C5-N7-C8 166°; C5-N7-C8-C9 -79°	1.81
4	C1-C2-C3-N4 -64°; C2-C3-N4-C5 -157°; C3-N4-C5-O6 11°; N4-C5-N7-C8 -169°; C5-N7-C8-C9 151°	3.49
5	C1-C2-C3-N4 -60°; C2-C3-N4-C5 -67°; C3-N4-C5-O6 162°; N4-C5-N7-C8 -169°; C5-N7-C8-C9 166°	4.65